Deprotonation enthalpies of O=C1NCC1C1CCC1 (calculated, isolated molecules, 298.15 K, from a machine-learned potential, ±0.5 kcal/mol)

ion formed	atom	deprotonation enthalpy (kcal/mol)
O=C1[N-]CC1C1CCC1	N	357.6
O=C1NC[C-]1C1CCC1	C	374.9